Tautomeric equilibria, calculated (gas phase, 298.15 K, from a machine-learned potential, ±0.5 kcal/mol)

tautomer A: tautomer B; ΔH (A to B) (kcal/mol); ΔG (A to B) (kcal/mol)
- COC(=O)CNC(=O)c1cccc(S)c1: COC(=O)C=NC(O)=C1C=CCC(=S)C1; 51.9; 52.2
- COC(=O)CNC(=O)c1cccc(S)c1: COC(O)=CNC(=O)C1=CC(=S)CC=C1; 47.7; 48.2
- COC(=O)CNC(=O)c1cccc(S)c1: COC(=O)C=NC(O)=C1C=CCC(S)=C1; 45.2; 44.9
- COC(=O)CNC(=O)c1cccc(S)c1: COC(=O)CN=C(O)C1=CC=CC(=S)C1; 35.6; 36.6
- NCC(=O)NC[SiH3]: NC=C(O)NC[SiH3]; 25.7; 26.0
- NCC(=O)NC[SiH3]: NCC(O)=NC[SiH3]; 11.7; 12.2
- NCC(=O)NC[SiH3]: N=CC(O)NC[SiH3]; 23.1; 23.5
- CC(O[N+](=O)[O-])C(=O)O: CC(O[N+](=O)[O-])=C(O)O; 22.1; 21.2
- COC(=O)C(C)(C)CC(=O)O: COC(=O)C(C)(C)C=C(O)O; 22.1; 22.7
- CC(=NO)[N+](=O)[O-]: CC(N=O)[N+](=O)[O-]; 14.9; 14.3
- CC(=NO)[N+](=O)[O-]: CC(N=O)=[N+]([O-])O; 16.4; 16.9
- CC(=O)C#CCC(C)(C)C: C=C(O)C#CCC(C)(C)C; 10.5; 10.9
- O=Cc1cc(Br)[nH]n1: O=CC1C=C(Br)N=N1; 31.4; 30.8
- O=Cc1cc(Br)[nH]n1: O=Cc1cc(Br)n[nH]1; -1.0; -0.9
- O=Cc1cc(Br)[nH]n1: OC=C1C=C(Br)N=N1; 22.1; 22.4
- CCNC(=O)NCC(=O)OC: CCNC(O)=NC=C(O)OC; 37.6; 38.3
- CCNC(=O)NCC(=O)OC: CCN=C(O)NC=C(O)OC; 38.4; 38.9
- CCNC(=O)NCC(=O)OC: CCNC(=O)NC=C(O)OC; 22.6; 23.0
- CCNC(=O)NCC(=O)OC: CCNC(O)=NCC(=O)OC; 14.7; 15.6